Isomers (computed, gas phase, 298.15 K)

C12H14N2O6 (±1.3 kJ/mol):

{"isomer": "COC(=O)[C@@]1([C@H](CO)C(=O)O)C[C@@H]1/C=C\\c1nnco1", "relative_enthalpy_kj_per_mol": 8}
{"isomer": "COC(=O)[C@@]1([C@@H](CO)C(=O)O)C[C@@H]1/C=C/c1nnco1", "relative_enthalpy_kj_per_mol": 6}
{"isomer": "COC(=O)[C@@]1([C@H](CO)C(=O)O)C[C@@H]1/C=C/c1nnco1", "relative_enthalpy_kj_per_mol": 0}
{"isomer": "COC(=O)[C@@]1([C@@H](CO)C(=O)O)C[C@H]1/C=C/c1nnco1", "relative_enthalpy_kj_per_mol": 0}

C11H23ClN2O3S (±1.2 kJ/mol):

{"isomer": "CCO[C@@](C)(Cl)[C@H]1C[C@H](S(C)(=O)=O)CC[C@@H]1NN", "relative_enthalpy_kj_per_mol": 28}
{"isomer": "CCO[C@@](C)(Cl)[C@H]1C[C@@H](S(C)(=O)=O)CC[C@H]1NN", "relative_enthalpy_kj_per_mol": 12}
{"isomer": "CCO[C@@](C)(Cl)[C@@H]1C[C@@H](S(C)(=O)=O)CC[C@H]1NN", "relative_enthalpy_kj_per_mol": 9}
{"isomer": "CCO[C@@](C)(Cl)[C@@H]1C[C@H](S(C)(=O)=O)CC[C@@H]1NN", "relative_enthalpy_kj_per_mol": 0}

C10H10FNO (±1 kJ/mol):

{"isomer": "C/C=N\\C(=O)Cc1ccc(F)cc1", "relative_enthalpy_kj_per_mol": 1}
{"isomer": "C/C=N/C(=O)Cc1ccc(F)cc1", "relative_enthalpy_kj_per_mol": 0}

C8H15NO (±1.9 kJ/mol):

{"isomer": "ON[C@@H]1CC[C@H]2CCC[C@H]21", "relative_enthalpy_kj_per_mol": 102}
{"isomer": "C1C[C@@H]2CCOCC[C@@H]2N1", "relative_enthalpy_kj_per_mol": 34}
{"isomer": "C=C(C)CN(C=O)CCC", "relative_enthalpy_kj_per_mol": 0}

C8H5FO2 (±2 kJ/mol):

{"isomer": "O=CC(=O)c1ccc(F)cc1", "relative_enthalpy_kj_per_mol": 58}
{"isomer": "Oc1ccc2cc(F)oc2c1", "relative_enthalpy_kj_per_mol": 43}
{"isomer": "Oc1cc2ccc(F)cc2o1", "relative_enthalpy_kj_per_mol": 29}
{"isomer": "O=C(F)C(=O)c1ccccc1", "relative_enthalpy_kj_per_mol": 0}

C8H14O2S (±2 kJ/mol):

{"isomer": "CC(=O)OC(=S)CC(C)(C)C", "relative_enthalpy_kj_per_mol": 30}
{"isomer": "CC(C)(C)C(=S)CCC(=O)O", "relative_enthalpy_kj_per_mol": 0}